Calculated bond lengths and angles (gas phase, atoms numbered as in the SMILES, hydrogens last)

C1C[C@@H]2CC[C@H]2CN1

bond: length (Å)
C1-C2: 1.536
C2-C3: 1.509
C3-C4: 1.543
C4-C5: 1.561
C5-C6: 1.542
C6-C7: 1.507
C7-N8: 1.470
N8-C1: 1.468
C6-C3: 1.525
C1-H9: 1.101
C1-H10: 1.090
C2-H11: 1.092
C2-H12: 1.092
C3-H13: 1.097
C4-H14: 1.090
C4-H15: 1.088
C5-H16: 1.087
C5-H17: 1.090
C6-H18: 1.094
C7-H19: 1.090
C7-H20: 1.101
N8-H21: 1.010

angle: value (degrees)
C2-C1-N8: 112.0
C1-C2-C3: 104.5
C2-C3-C4: 132.5
C2-C3-C6: 111.8
C4-C3-C6: 87.4
C3-C4-C5: 86.2
C4-C5-C6: 86.2
C5-C6-C7: 132.0
C5-C6-C3: 87.5
C7-C6-C3: 111.2
C6-C7-N8: 104.0
C7-N8-C1: 114.9

C1C[C@@H]2CC[C@H]2CS1

bond: length (Å)
C1-C2: 1.532
C2-C3: 1.508
C3-C4: 1.542
C4-C5: 1.556
C5-C6: 1.545
C6-C7: 1.506
C7-S8: 1.823
S8-C1: 1.821
C6-C3: 1.529
C1-H9: 1.092
C1-H10: 1.089
C2-H11: 1.093
C2-H12: 1.092
C3-H13: 1.097
C4-H14: 1.090
C4-H15: 1.087
C5-H16: 1.087
C5-H17: 1.090
C6-H18: 1.094
C7-H19: 1.090
C7-H20: 1.091

angle: value (degrees)
C2-C1-S8: 115.5
C1-C2-C3: 106.9
C2-C3-C4: 129.1
C2-C3-C6: 114.4
C4-C3-C6: 87.6
C3-C4-C5: 86.7
C4-C5-C6: 86.5
C5-C6-C7: 128.3
C5-C6-C3: 87.5
C7-C6-C3: 113.9
C6-C7-S8: 107.1
C7-S8-C1: 101.9

C1C[C@@H]2CC[C@@H]2NCO1

bond: length (Å)
C1-C2: 1.524
C2-C3: 1.516
C3-C4: 1.548
C4-C5: 1.545
C5-C6: 1.537
C6-N7: 1.446
N7-C8: 1.434
C8-O9: 1.419
O9-C1: 1.415
C6-C3: 1.560
C1-H10: 1.098
C1-H11: 1.089
C2-H12: 1.094
C2-H13: 1.093
C3-H14: 1.091
C4-H15: 1.088
C4-H16: 1.089
C5-H17: 1.087
C5-H18: 1.091
C6-H19: 1.092
N7-H20: 1.010
C8-H21: 1.096
C8-H22: 1.087

angle: value (degrees)
C2-C1-O9: 114.6
C1-C2-C3: 112.8
C2-C3-C4: 115.0
C2-C3-C6: 114.4
C4-C3-C6: 87.9
C3-C4-C5: 89.3
C4-C5-C6: 88.8
C5-C6-N7: 116.2
C5-C6-C3: 89.1
N7-C6-C3: 121.7
C6-N7-C8: 116.5
N7-C8-O9: 115.5
C8-O9-C1: 115.6